Calculated positions (nm) and forces (kJ/mol/nm, ±9), distorted molecules. Atoms in the order of the SMILES, hydrogens last

O=C(O)[C@@H](Nc1ccccc1)Oc1ccccc1

Energy above the relaxed shape: 59.0 kJ/mol

O1: at (-0.3570, -0.1503, 0.0956); force (-78, 204, 137)
C2: at (-0.2902, -0.0516, 0.1095); force (729, 323, -361)
O3: at (-0.3349, 0.0680, 0.1505); force (-1675, -535, 252)
C4: at (-0.1412, -0.0412, 0.0741); force (489, -1043, 186)
N5: at (-0.0890, -0.1742, 0.0837); force (48, -368, -487)
C6: at (0.0482, -0.2056, 0.0563); force (-1620, 4801, 88)
C7: at (0.1390, -0.0948, 0.0445); force (1873, -3725, 351)
C8: at (0.2763, -0.1298, 0.0327); force (-1571, 499, -503)
C9: at (0.3161, -0.2614, 0.0135); force (163, -778, 199)
C10: at (0.2224, -0.3645, 0.0181); force (-838, 1423, 249)
C11: at (0.0868, -0.3319, 0.0407); force (1522, -2703, -343)
O12: at (-0.1339, 0.0133, -0.0611); force (-355, -1381, 1096)
C13: at (-0.0808, 0.1356, -0.0730); force (513, 363, -1157)
C14: at (-0.0136, 0.1588, -0.1940); force (-550, -74, 684)
C15: at (0.0367, 0.2815, -0.2242); force (-114, 1398, 1649)
C16: at (0.0281, 0.3873, -0.1284); force (-843, -1572, 596)
C17: at (-0.0395, 0.3627, -0.0065); force (708, 340, -626)
C18: at (-0.0939, 0.2340, 0.0194); force (261, 2164, 625)
H19: at (-0.4327, 0.0544, 0.1647); force (1202, 361, -128)
H20: at (-0.0863, 0.0238, 0.1452); force (-401, -175, -542)
H21: at (-0.1558, -0.2448, 0.0519); force (320, 410, 184)
H22: at (0.1155, 0.0054, 0.0552); force (-742, 1547, 116)
H23: at (0.3468, -0.0495, 0.0270); force (386, 205, 41)
H24: at (0.4203, -0.2874, -0.0015); force (-65, 197, 23)
H25: at (0.2492, -0.4665, 0.0079); force (311, -639, -152)
H26: at (0.0150, -0.4121, 0.0469); force (-157, -52, 38)
H27: at (-0.0075, 0.0761, -0.2590); force (135, -679, -778)
H28: at (0.0846, 0.3000, -0.3160); force (524, 91, -945)
H29: at (0.0745, 0.4811, -0.1477); force (107, 545, -127)
H30: at (-0.0464, 0.4452, 0.0683); force (-46, -932, -645)
H31: at (-0.1486, 0.2221, 0.1103); force (-239, -217, 277)

CO[C@@H](c1ccccc1)[N+](=O)[O-]

Energy above the relaxed shape: 926.9 kJ/mol

C1: at (0.1808, -0.1277, 0.2064); force (18851, -21379, 10126)
O2: at (0.1209, -0.0494, 0.1597); force (-19165, 16091, -10317)
C3: at (0.0796, -0.0871, 0.0308); force (260, 1673, -583)
C4: at (-0.0431, -0.0109, -0.0071); force (-646, 3080, -1334)
C5: at (-0.1181, -0.0600, -0.1091); force (-5671, 8819, 2019)
C6: at (-0.2383, 0.0274, -0.1704); force (3642, -211, 3807)
C7: at (-0.2707, 0.1535, -0.1198); force (3992, -3820, 2012)
C8: at (-0.1940, 0.2073, -0.0181); force (6090, 280, 3266)
C9: at (-0.0710, 0.1319, 0.0255); force (610, -1205, 3135)
N10: at (0.2045, -0.0498, -0.0558); force (287, 4301, -1340)
O11: at (0.2693, 0.0540, -0.0290); force (-593, -1514, 1172)
O12: at (0.2063, -0.0915, -0.1691); force (-305, -1941, -502)
H13: at (0.1763, -0.2577, 0.1923); force (-1293, 2652, -269)
H14: at (0.2739, -0.1147, 0.1539); force (2779, -1487, 116)
H15: at (0.2196, -0.1432, 0.3083); force (-1221, 1643, 594)
H16: at (0.0699, -0.1907, -0.0087); force (11, 61, 1718)
H17: at (-0.1030, -0.1312, -0.1664); force (1680, -7017, -4453)
H18: at (-0.2807, -0.0068, -0.2565); force (-1116, -1054, -1973)
H19: at (-0.3230, 0.2268, -0.1537); force (-4226, 3252, -2998)
H20: at (-0.1821, 0.3197, 0.0246); force (-1176, -2660, -1362)
H21: at (0.0127, 0.1551, 0.1210); force (-2787, 436, -2836)

CP(C)[C@@H]1COC(=O)[C@H]1c1ccco1

Energy above the relaxed shape: 46.8 kJ/mol

C1: at (-0.0712, -0.1645, -0.1362); force (-2, -25, -21)
P2: at (0.1016, -0.1027, -0.1412); force (7, 36, -8)
C3: at (0.1028, -0.0346, -0.3120); force (19, 5, -7)
C4: at (0.0794, 0.0555, -0.0489); force (-24, -72, -2)
C5: at (0.1972, 0.1513, -0.0630); force (41, 126, 84)
O6: at (0.1929, 0.2358, 0.0533); force (355, 62, -817)
C7: at (0.1225, 0.1760, 0.1524); force (1189, -4405, -8735)
O8: at (0.1071, 0.2220, 0.2508); force (-1570, 4543, 9846)
C9: at (0.0738, 0.0394, 0.1032); force (24, -241, -315)
C10: at (-0.0564, -0.0017, 0.1598); force (32, -1, -2)
C11: at (-0.0928, -0.0976, 0.2486); force (24, -9, 7)
C12: at (-0.2352, -0.0887, 0.2611); force (-20, -3, 25)
C13: at (-0.2737, 0.0117, 0.1790); force (-22, 5, -14)
O14: at (-0.1660, 0.0662, 0.1160); force (-10, 7, 12)
H15: at (-0.0965, -0.1959, -0.0351); force (-4, -2, 12)
H16: at (-0.0794, -0.2511, -0.2018); force (0, 13, 9)
H17: at (-0.1423, -0.0884, -0.1686); force (-6, 5, -3)
H18: at (0.0190, 0.0332, -0.3292); force (-2, -1, 0)
H19: at (0.0967, -0.1168, -0.3831); force (1, -1, -2)
H20: at (0.1961, 0.0185, -0.3307); force (-16, -14, 5)
H21: at (-0.0119, 0.1060, -0.0821); force (5, -7, -1)
H22: at (0.2927, 0.0982, -0.0636); force (5, -20, -26)
H23: at (0.1909, 0.2156, -0.1502); force (-2, -23, -23)
H24: at (0.1493, -0.0331, 0.1356); force (-21, 5, -11)
H25: at (-0.0263, -0.1656, 0.2988); force (-13, 10, -7)
H26: at (-0.2996, -0.1485, 0.3231); force (10, 7, -13)
H27: at (-0.3688, 0.0554, 0.1551); force (-1, -4, 4)

CO[C@@H]1C(=O)NC(=O)[C@H]1CCO

Energy above the relaxed shape: 210.0 kJ/mol

C1: at (0.1744, -0.0135, 0.2043); force (2765, -1450, 1764)
O2: at (0.0490, -0.0082, 0.1486); force (-424, 590, -1439)
C3: at (0.0496, 0.0567, 0.0175); force (-1295, -471, 3548)
C4: at (0.0609, 0.2056, 0.0341); force (-2614, 1705, -3175)
O5: at (0.1309, 0.2732, 0.0995); force (1494, 540, 1540)
N6: at (-0.0333, 0.2655, -0.0640); force (1402, -15184, 3584)
C7: at (-0.1208, 0.1597, -0.1099); force (1083, 1280, -1315)
O8: at (-0.1981, 0.1763, -0.2017); force (16, -356, 949)
C9: at (-0.0794, 0.0234, -0.0431); force (-2793, 1307, -1629)
C10: at (-0.0932, -0.0937, -0.1450); force (1575, 1014, -42)
C11: at (-0.0992, -0.2244, -0.0674); force (4211, -1251, -3851)
O12: at (0.0266, -0.2510, 0.0003); force (-847, 1590, 1704)
H13: at (0.2188, 0.0846, 0.2300); force (-525, -353, -73)
H14: at (0.2543, -0.0658, 0.1389); force (-1333, 537, 626)
H15: at (0.1647, -0.0768, 0.3001); force (207, 1015, -1374)
H16: at (0.1281, 0.0212, -0.0376); force (2187, -884, -1419)
H17: at (-0.0423, 0.3488, -0.0787); force (-1318, 11330, -2010)
H18: at (-0.1585, 0.0082, 0.0343); force (719, 106, -175)
H19: at (-0.0013, -0.0878, -0.2184); force (-1737, -398, 1288)
H20: at (-0.1857, -0.0776, -0.2017); force (266, -17, 62)
H21: at (-0.1794, -0.2294, -0.0065); force (-2506, -197, 2011)
H22: at (-0.1000, -0.3070, -0.1463); force (-454, 860, 1170)
H23: at (0.0301, -0.1880, 0.0806); force (-80, -1312, -1745)